**Deprotonation enthalpies of COC(=O)C1CC(C#N)CCC1=O (calculated, gas phase, 298.15 K, from a machine-learned potential, ±2 kJ/mol)**

ion formed	atom	deprotonation enthalpy (kJ/mol)
COC(=O)[C-]1CC(C#N)CCC1=O	C	1427.3
COC(=O)C1CC(C#N)C[CH-]C1=O	C	1471.5
COC(=O)C1C[C-](C#N)CCC1=O	C	1512.9